## Calculated enthalpies of isomers (gas phase, 298.15 K, from a machine-learned potential, ±1.9 kJ/mol)

### C6H9FO

isomer: enthalpy above the lowest of these (kJ/mol)
C=C(/C=C/F)CCO: 0
C=CCO[C@@H](F)C=C: 25

### C4H7BN2O5

COc1nonc1OCB(O)O: 240
C[C@@H](Oc1nc(O)no1)B(O)O: 49
OCc1ncc(N(O)B(O)O)o1: 76
NC(=O)CC(=O)O/N=C/B(O)O: 0